## Computed reaction enthalpies from bond strengths (gas phase, 298.15 K, bond dissociation enthalpies in kcal/mol, ±0.5 kcal/mol)

C=CCC1=CC(=O)C=CC1=O + Cl -> O=C1C=CC(=O)C(Cl)=C1 + C=CC; broken C-C in C=CCC1=CC(=O)C=CC1=O 90.7, Cl-H in Cl 103.0; formed C-Cl in O=C1C=CC(=O)C(Cl)=C1 95.3, C-H in C=CC 87.4; ΔH 193.7 - 182.7 = 11.0 kcal/mol